# Isomers, calculated (isolated molecules, 298.15 K, ±0.9 kJ/mol)

## C14H16O

isomer                          relative enthalpy (kJ/mol)
O=C[C@@H](/C=C\C1CCC1)c1ccccc1  2
O=C[C@@H](/C=C/C1CCC1)c1ccccc1  0

## C7H13FS

isomer                 relative enthalpy (kJ/mol)
CS[C@@H]1CCCC[C@@H]1F  4
CS[C@@H]1CCCC[C@H]1F   0